## Heats of reaction (calculated, isolated molecules, 298.15 K, ±0.019 to 0.04 eV)

reaction,reaction enthalpy (eV),Gibbs energy of reaction (eV)
CC1C=C1F + Cl → CC1C(F)C1Cl,-1.741,-1.261
CC1C=C1F + O → CC1C(O)C1F,-1.542,-1.038
CC1C=C1F + Cl → CC1CC1(F)Cl,-1.840,-1.348
CC1C=C1F + O → CC1CC1(O)F,-1.946,-1.427
CCc1cc(OC(C)=O)cc(SC)c1 + ClCl → CCc1cc(OC(C)=O)cc(SC)c1Cl + Cl,-1.185,-1.156
CCc1cc(OC(C)=O)cc(SC)c1 + O[N+](=O)[O-] → CCc1cc(OC(C)=O)cc(SC)c1[N+](=O)[O-] + O,-1.091,-1.029
CCc1cc(OC(C)=O)cc(SC)c1 + O → CC(=O)O + CCc1cc(O)cc(SC)c1,-0.095,-0.152
CCc1cc(OC(C)=O)cc(SC)c1 + C → CC + CSc1cc(C)cc(OC(C)=O)c1,0.152,0.073
Cc1cc(CO)on1 + ClCl → Cc1noc(CO)c1Cl + Cl,-1.118,-1.099
Cc1cc(CO)on1 + ClCl → OCc1cc(CCl)no1 + Cl,-1.089,-1.068
Cc1cc(CO)on1 + O[N+](=O)[O-] → Cc1noc(CO)c1[N+](=O)[O-] + O,-1.194,-1.094
Cc1cc(CO)on1 + C → CO + Cc1cc(C)on1,0.118,0.034
NC(=O)C(O)C(=O)OC[N+](=O)[O-] + ClCl → NC(=O)C(O)C(=O)OC(Cl)[N+](=O)[O-] + Cl,-0.964,-0.936
NC(=O)C(O)C(=O)OC[N+](=O)[O-] + O → N + O=C(O)C(O)C(=O)OC[N+](=O)[O-],0.258,0.237
NC(=O)C(O)C(=O)OC[N+](=O)[O-] + ClCl → NC(=O)C(O)(Cl)C(=O)OC[N+](=O)[O-] + Cl,-1.180,-1.144
NC(=O)C(O)C(=O)OC[N+](=O)[O-] + C → CC(=O)OC[N+](=O)[O-] + NC(=O)CO,0.105,-0.074